A distorted molecule, computed positions (Å) and forces (eV/Å, ±0.009). Atoms in the order of the SMILES, hydrogens last

N#CC/C=C/P

Energy above the relaxed shape: 4.993 eV

atom x y z Fx Fy Fz
N1 -0.206 0.366 3.191 6.727 1.387 -10.043
C2 0.542 0.544 2.055 -7.916 -0.798 12.222
C3 1.127 0.875 0.831 1.542 -4.342 0.589
C4 0.505 0.203 -0.259 -4.590 -1.079 -7.507
C5 -0.895 -0.263 -0.363 5.826 0.396 1.372
P6 -1.827 -0.875 -1.752 2.024 0.142 -2.552
H7 2.140 0.521 0.884 0.927 -0.786 0.145
H8 1.354 1.771 0.513 0.152 5.555 -0.569
H9 1.126 0.519 -1.581 -1.820 -1.025 4.060
H10 -1.198 -0.609 0.615 -0.762 0.387 0.327
H11 -1.617 -2.253 -1.643 -0.163 -0.383 0.587
H12 -0.589 -0.945 -2.766 -1.945 0.545 1.370

Bond to hydrogen, length, relaxed length, force on H away from its neighbour:
C3–H7 1.074 1.090 1.140
C3–H8 0.977 1.091 5.312
C4–H9 1.494 1.084 -4.565
C5–H10 1.081 1.087 0.386
P6–H11 1.398 1.412 0.399
P6–H12 1.602 1.411 -2.394